Calculated reaction enthalpies from bond strengths (gas phase, 298.15 K, bond dissociation enthalpies in kJ/mol, ±1.9 kJ/mol):

COCSCC(C)C + [H][H] (hydrogen) → CC(C)CSCO + C (methane); broken O-C in COCSCC(C)C 344.7, H-H in [H][H] (hydrogen) 435.4; formed O-H in CC(C)CSCO 435.6, C-H in C (methane) 438.0; ΔH 780.1 - 873.6 = -93.5 kJ/mol